**Conformers, computed (gas phase, atoms numbered as in the SMILES, hydrogens last, machine-learned potential, ±0.004 eV)**

**OB(O)[C@@H]1CC[C@@H](Br)CC1**

| conformer | shape | relative energy (eV) |
| --- | --- | --- |
| 1 | H11-O1-B2-O3 0°; O1-B2-O3-H12 180°; O1-B2-C4-C5 -179°; B2 on C4 equatorial; Br8 on C7 equatorial | 0.000 |
| 2 | H11-O1-B2-O3 180°; O1-B2-O3-H12 0°; O1-B2-C4-C5 -109°; B2 on C4 equatorial; Br8 on C7 equatorial | 0.011 |
| 3 | H11-O1-B2-O3 -1°; O1-B2-O3-H12 -180°; O1-B2-C4-C5 -106°; B2 on C4 equatorial; Br8 on C7 equatorial | 0.032 |

**C#CC[C@H](C=C)OC/C=C/CF**

| conformer | shape | relative energy (eV) |
| --- | --- | --- |
| 1 | C2-C3-C4-C5 -64°; C3-C4-C5-C6 120°; C3-C4-O7-C8 -169°; C4-O7-C8-C9 180°; O7-C8-C9-C10 1° | 0.000 |
| 2 | C2-C3-C4-C5 -60°; C3-C4-C5-C6 -110°; C3-C4-O7-C8 -156°; C4-O7-C8-C9 75°; O7-C8-C9-C10 -122° | 0.013 |
| 3 | C2-C3-C4-C5 -65°; C3-C4-C5-C6 120°; C3-C4-O7-C8 -168°; C4-O7-C8-C9 177°; O7-C8-C9-C10 128° | 0.014 |
| 4 | C2-C3-C4-C5 -170°; C3-C4-C5-C6 -111°; C3-C4-O7-C8 -152°; C4-O7-C8-C9 71°; O7-C8-C9-C10 -128° | 0.015 |
| 5 | C2-C3-C4-C5 -174°; C3-C4-C5-C6 122°; C3-C4-O7-C8 -164°; C4-O7-C8-C9 175°; O7-C8-C9-C10 128° | 0.030 |